Isomers, calculated (isolated molecules, 298.15 K)

**C5H6ClN5OS (±0.01 eV)**

isomer: enthalpy above the lowest of these (eV)
CS/C(=N\O)c1c(N)nnnc1Cl: 0.080
CS/C(=N/O)c1c(N)nnnc1Cl: 0.000

**C16H21BO4 (±0.04 eV)**

CCc1c(B(O)OC(C)=O)ccc2c1[C@H]1CCOCC[C@@H]21: 0.666
Cc1cccc(C[C@H](B(O)O)[C@H]2C[C@@H](C=O)C[C@@H]2C=O)c1: 0.000

**C12H15N2OP (±0.03 eV)**

C#Cc1cccc(C(C)=O)c1NNP(C)C: 2.513
COc1ccc(-c2cc(P(C)C)n[nH]2)cc1: 1.061
COc1ccc(-c2cc(P(C)C)[nH]n2)cc1: 0.989
CCOC[P@](C)c1ccc2cncnc2c1: 0.822
CP(C)CN(C=O)Cc1ccc(C#N)cc1: 0.409
CP(C)CNC(=O)Cc1ccc(C#N)cc1: 0.000

**C3H3BrF4O (±0.018 eV)**

FC[C@H](Br)OC(F)(F)F: 0.039
F[C@H](Br)COC(F)(F)F: 0.000

**C9H11NO (±0.009 eV)**

C#C[C@H]1[C@@H](C#N)CC[C@H]1OC: 0.121
C#C[C@@H]1[C@H](OC)CC[C@H]1C#N: 0.043
C#C[C@H]1[C@H](C#N)CC[C@@H]1OC: 0.003
C#C[C@H]1[C@H](OC)CC[C@H]1C#N: 0.000

**C16H17N5 (±0.04 eV)**

C(=N\c1cnc2c(n1)CCC2)/[C@H]1CCCc2cnncc21: 0.440
CNc1cnc2nnccc2c1CCCc1cccnc1: 0.416
C[C@H](c1cc2c(c3ccncc13)CCCC2)n1cnnn1: 0.000

**C10H10F2 (±0.01 eV)**

FC(F)[C@H]1C[C@H]1c1ccccc1: 0.026
FC(F)[C@H]1C[C@@H]1c1ccccc1: 0.000

**C9H17N7O2 (±0.012 eV)**

CN(C)[C@H]1CNCC[C@@]1(O)NC(=O)n1ncnn1: 0.005
CN(C)[C@H]1CNCC[C@]1(O)NC(=O)n1ncnn1: 0.000